## Geometry, calculated (isolated molecules, Å, at the energy minimum)

14
C4H8N2
H 1.803 -0.461 -1.310
N 0.475 -0.415 0.289
H 1.946 0.959 -0.271
C -1.199 1.369 0.479
H -1.185 -0.880 -0.967
C -0.456 -1.363 -0.302
C 1.241 0.274 -0.739
H -0.997 -1.883 0.487
H 0.535 1.169 1.636
C -0.198 0.516 1.167
N -1.962 2.005 -0.115
H 0.604 0.842 -1.431
H -0.711 -0.035 1.954
H 0.104 -2.096 -0.877
SMILES: CN(C)CC#N

21
C7H10O4
C 0.995 -0.860 1.047
O -1.843 1.114 0.769
H 0.545 0.803 -2.578
H 0.950 1.025 2.025
H 1.871 1.083 -0.217
C 0.222 0.306 1.649
H -1.680 -0.249 -3.071
C -0.163 0.664 -1.770
H -0.457 2.554 -0.826
H 0.432 -2.427 2.373
H 1.055 -2.972 0.790
H -2.296 0.274 -1.412
H -0.433 -0.024 2.451
O 2.001 -0.670 0.393
H -0.578 -2.269 0.940
C 0.450 -2.230 1.300
C -1.455 0.049 -2.056
C -0.647 1.017 0.624
O -0.410 -0.711 -1.431
O 1.398 1.912 -0.392
C 0.043 1.611 -0.606
SMILES: CC(=O)CC(=O)[C@@H](O)[C@@H]1CO1

21
C7H10O4
C -1.494 0.863 -0.513
C 0.789 1.137 0.734
H 3.567 -0.892 1.510
C -1.630 -0.654 -0.456
O 0.514 1.570 -1.594
H 1.174 2.143 0.919
C 2.533 -0.579 1.569
C -0.020 1.232 -0.565
H -2.938 -1.024 -2.092
O 0.026 0.772 1.847
H -1.965 1.264 -1.406
H -1.938 1.277 0.391
H -1.936 -2.420 -1.610
C 1.971 0.222 0.489
C -1.955 -1.344 -1.746
H 2.590 0.500 -0.355
H -1.234 -1.042 -2.506
O -1.449 -1.258 0.580
H 2.096 -0.501 2.554
O 1.673 -1.170 0.581
H -0.372 -0.095 1.670
SMILES: CC(=O)CC(=O)[C@@H](O)[C@H]1CO1